Isomers of C8H17NO (calculated, gas phase, 298.15 K, machine-learned potential, ±0.2 kcal/mol)

| isomer | enthalpy above the lowest of these (kcal/mol) |
| --- | --- |
| CO/C(C)=N\CC(C)(C)C | 4.4 |
| CO/C(C)=N/CC(C)(C)C | 0.0 |